Tautomeric equilibria, calculated (gas phase, 298.15 K, from a machine-learned potential, ±0.5 kcal/mol):

tautomer A: tautomer B | ΔH (A to B) (kcal/mol) | ΔG (A to B) (kcal/mol)
- C=C(O)c1ncccc1Br: CC(=O)c1ncccc1Br | -7.7 | -8.6
- C=C(O)c1ncccc1C: CC(=O)c1ncccc1C | -9.2 | -10.1
- C=C(O)c1ncccc1C1CC1: CC(=O)c1ncccc1C1CC1 | -8.4 | -9.6